Conformers, calculated (isolated molecules, atoms numbered as in the SMILES, hydrogens last, ±0.1 kcal/mol)

CS(=O)(=O)[C@@H](NC(=O)c1ccccc1)C(N)=O:

| conformer | shape | energy above the lowest (kcal/mol) |
| --- | --- | --- |
| 1 | C1-S2-C5-N6 56°; S2-C5-N6-C7 -98°; C5-N6-C7-O8 11°; N6-C7-C9-C10 165°; S2-C5-C15-N16 58°; hydrogen bond N16-H···O4 2.08 Å | 0.00 |
| 2 | C1-S2-C5-N6 -66°; S2-C5-N6-C7 -100°; C5-N6-C7-O8 8°; N6-C7-C9-C10 -16°; S2-C5-C15-N16 61°; hydrogen bond N16-H···O3 2.11 Å | 3.47 |
| 3 | C1-S2-C5-N6 -67°; S2-C5-N6-C7 -100°; C5-N6-C7-O8 13°; N6-C7-C9-C10 25°; S2-C5-C15-N16 63°; hydrogen bond N16-H···O4 2.13 Å | 3.96 |
| 4 | C1-S2-C5-N6 62°; S2-C5-N6-C7 -97°; C5-N6-C7-O8 4°; N6-C7-C9-C10 -161°; S2-C5-C15-N16 -54°; hydrogen bond N16-H···O3 2.08 Å | 5.45 |

COc1ccc([C@@H]2CC[C@@H](C(C)=O)C2=O)cc1:

| conformer | shape | energy above the lowest (kcal/mol) |
| --- | --- | --- |
| 1 | C1-O2-C3-C4 0°; C5-C6-C7-C8 -112°; C9-C10-C11-C12 -163° | 0.00 |
| 2 | C1-O2-C3-C4 -179°; C5-C6-C7-C8 -179°; C9-C10-C11-C12 -167° | 0.05 |
| 3 | C1-O2-C3-C4 0°; C5-C6-C7-C8 -178°; C9-C10-C11-C12 -167° | 0.09 |
| 4 | C1-O2-C3-C4 0°; C5-C6-C7-C8 4°; C9-C10-C11-C12 -164° | 0.24 |
| 5 | C1-O2-C3-C4 -1°; C5-C6-C7-C8 -176°; C9-C10-C11-C12 -163° | 0.25 |

C=C[C@@H](OC(=O)CC(C)(C)C)C(F)(F)F:

| conformer | shape | energy above the lowest (kcal/mol) |
| --- | --- | --- |
| 1 | C1-C2-C3-O4 117°; C2-C3-O4-C5 -89°; C3-O4-C5-O6 -3°; O4-C5-C7-C8 -101°; C5-C7-C8-C9 174° | 0.00 |
| 2 | C1-C2-C3-O4 3°; C2-C3-O4-C5 -130°; C3-O4-C5-O6 0°; O4-C5-C7-C8 95°; C5-C7-C8-C9 61° | 0.37 |
| 3 | C1-C2-C3-O4 127°; C2-C3-O4-C5 -137°; C3-O4-C5-O6 2°; O4-C5-C7-C8 90°; C5-C7-C8-C9 57° | 0.42 |
| 4 | C1-C2-C3-O4 4°; C2-C3-O4-C5 -134°; C3-O4-C5-O6 2°; O4-C5-C7-C8 88°; C5-C7-C8-C9 -67° | 0.43 |

O=C(O)CS[C@@](/C(=N/O)C(F)(F)F)(c1nnon1)[N+](=O)[O-]:

| conformer | shape | energy above the lowest (kcal/mol) |
| --- | --- | --- |
| 1 | O1-C2-O3-H22 0°; O1-C2-C4-S5 0°; C2-C4-S5-C6 -177°; C4-S5-C6-C7 57°; S5-C6-C7-N8 14° | 0.00 |
| 2 | O1-C2-O3-H22 0°; O1-C2-C4-S5 -4°; C2-C4-S5-C6 -174°; C4-S5-C6-C7 -166°; S5-C6-C7-N8 121° | 0.09 |
| 3 | O1-C2-O3-H22 5°; O1-C2-C4-S5 -82°; C2-C4-S5-C6 -67°; C4-S5-C6-C7 -150°; S5-C6-C7-N8 123° | 0.55 |
| 4 | O1-C2-O3-H22 1°; O1-C2-C4-S5 4°; C2-C4-S5-C6 -92°; C4-S5-C6-C7 -70°; S5-C6-C7-N8 114° | 1.39 |
| 5 | O1-C2-O3-H22 -3°; O1-C2-C4-S5 84°; C2-C4-S5-C6 114°; C4-S5-C6-C7 -64°; S5-C6-C7-N8 107° | 1.98 |

O=C(O)CS[C@@](/C(=N\O)C(F)(F)F)(c1nnon1)[N+](=O)[O-]:

| conformer | shape | energy above the lowest (kcal/mol) |
| --- | --- | --- |
| 1 | O1-C2-O3-H22 0°; O1-C2-C4-S5 -34°; C2-C4-S5-C6 -84°; C4-S5-C6-C7 47°; S5-C6-C7-N8 65° | 0.00 |
| 2 | O1-C2-O3-H22 0°; O1-C2-C4-S5 0°; C2-C4-S5-C6 -179°; C4-S5-C6-C7 51°; S5-C6-C7-N8 68° | 0.33 |
| 3 | O1-C2-O3-H22 4°; O1-C2-C4-S5 -91°; C2-C4-S5-C6 -70°; C4-S5-C6-C7 -175°; S5-C6-C7-N8 76° | 1.09 |
| 4 | O1-C2-O3-H22 1°; O1-C2-C4-S5 -90°; C2-C4-S5-C6 -101°; C4-S5-C6-C7 59°; S5-C6-C7-N8 67° | 1.14 |
| 5 | O1-C2-O3-H22 -4°; O1-C2-C4-S5 123°; C2-C4-S5-C6 -85°; C4-S5-C6-C7 -55°; S5-C6-C7-N8 99° | 1.50 |